Conformers of CO/C(CC(C)C)=N/CB(O)O (computed, isolated molecules, atoms numbered as in the SMILES, hydrogens last, machine-learned potential, ±0.004 eV)

{"conformer": "1", "shape": "C1-O2-C3-C4 -179°; O2-C3-C4-C5 68°; C3-C4-C5-C6 61°; C3-N8-C9-B10 179°; N8-C9-B10-O11 1°; hydrogen bond O11-H···N8 2.10 Å", "delta_e_ev": 0.000}
{"conformer": "2", "shape": "C1-O2-C3-C4 178°; O2-C3-C4-C5 -66°; C3-C4-C5-C6 -61°; C3-N8-C9-B10 178°; N8-C9-B10-O11 -179°; hydrogen bond O12-H···N8 2.10 Å", "delta_e_ev": 0.000}
{"conformer": "3", "shape": "C1-O2-C3-C4 -178°; O2-C3-C4-C5 102°; C3-C4-C5-C6 -58°; C3-N8-C9-B10 120°; N8-C9-B10-O11 11°; hydrogen bond O11-H···N8 2.19 Å", "delta_e_ev": 0.023}
{"conformer": "4", "shape": "C1-O2-C3-C4 178°; O2-C3-C4-C5 -95°; C3-C4-C5-C6 62°; C3-N8-C9-B10 86°; N8-C9-B10-O11 -28°", "delta_e_ev": 0.215}
{"conformer": "5", "shape": "C1-O2-C3-C4 179°; O2-C3-C4-C5 -63°; C3-C4-C5-C6 -61°; C3-N8-C9-B10 80°; N8-C9-B10-O11 159°", "delta_e_ev": 0.309}